Wheel of single atoms of O and P, P22O5, calculated

Start (Å):
P 5.08 -0.03 -0.00
P 4.56 1.63 0.01
P 3.73 3.15 0.00
P 2.52 4.31 0.01
P 0.77 4.93 -0.09
P -0.82 4.84 -0.00
P -2.55 4.47 -0.05
P -3.77 3.08 -0.04
P -4.62 1.68 0.05
P -5.01 0.06 -0.06
P -4.63 -1.73 -0.01
P -3.79 -3.13 0.11
P -2.57 -4.43 0.03
P -0.85 -4.86 0.01
P 0.86 -4.70 -0.03
P 2.63 -4.45 -0.08
P 3.69 -3.19 -0.01
P 4.52 -1.63 0.05
O -3.44 -0.05 0.04
O -1.82 -0.02 -0.02
O -0.06 0.02 -0.05
O 1.70 0.02 0.01
O 3.45 -0.01 0.01
P -0.04 -3.19 -0.02
P 0.02 -1.74 0.06
P -0.04 1.62 0.07
P -0.07 3.37 0.03

Relaxed: P20O5 and P2
Energy released: 9674 kJ/mol, ±2%

Heated to 2200 K, 1.5 ps at each temperature: P10O4, P10O and P2